Geometry and vibrations (computed, gas phase, Å, at the energy minimum):

N#CCC(=O)/C=C/C=O, C6H5NO2

Vibrational wavenumbers, cm⁻¹: 42, 48, 97, 134, 160, 224, 321, 339, 352, 486, 539, 571, 679, 819, 878, 947, 973, 1009, 1023, 1128, 1155, 1224, 1268, 1305, 1335, 1418, 1452, 1669, 1750, 1765, 2301, 2950, 3060, 3138, 3174, 3199
Zero-point energy: 2.662 eV
Entropy at 298.15 K (vibrations below 60 cm^-1 counted as 60): 404.5 J/(mol K)
Rotational constants (GHz): 2.924, 0.806, 0.645

14
C6H5NO2
C -2.45 -0.71 -0.04
O 2.88 2.69 -0.38
H 0.96 2.83 0.21
C -1.39 -1.64 0.33
C 0.30 0.28 0.04
C 1.51 0.76 -0.26
C 1.80 2.20 -0.13
C 0.00 -1.17 -0.08
H -0.49 0.95 0.37
N -3.26 0.06 -0.34
H -1.40 -1.77 1.42
H 2.30 0.11 -0.60
O 0.82 -1.97 -0.45
H -1.57 -2.62 -0.12

N#CCC(=O)/C=C\C=O, C6H5NO2

Vibrational wavenumbers, cm⁻¹: 26, 46, 79, 119, 195, 286, 310, 350, 369, 489, 510, 617, 690, 783, 827, 942, 973, 1010, 1027, 1092, 1154, 1227, 1241, 1305, 1388, 1444, 1453, 1658, 1733, 1758, 2301, 3057, 3058, 3137, 3170, 3188
Zero-point energy: 2.666 eV
Entropy at 298.15 K (vibrations below 60 cm^-1 counted as 60): 402.3 J/(mol K)
Rotational constants (GHz): 3.637, 0.822, 0.707

14
C6H5NO2
H -0.79 0.39 1.36
C -1.74 -0.13 -0.42
H 2.78 -0.02 0.37
O 0.99 -1.17 -0.92
O -2.83 -0.76 -2.39
H -0.81 -0.81 -2.32
C 1.64 1.43 1.38
N 1.46 2.51 1.75
C 1.84 0.06 0.91
C -0.66 -0.03 0.37
H -2.71 0.18 -0.04
C 0.72 -0.44 0.00
H 1.89 -0.60 1.78
C -1.77 -0.61 -1.82

C=C[C@@H](N/C=C/C(=C)C)Oc1ccccc1, C14H17NO

Vibrational wavenumbers, cm⁻¹: 20, 35, 42, 60, 83, 121, 142, 161, 212, 219, 236, 238, 305, 316, 374, 410, 420, 430, 483, 507, 517, 555, 596, 618, 631, 685, 702, 705, 715, 766, 836, 845, 856, 864, 885, 905, 947, 958, 966, 979, 992, 998, 1007, 1017, 1020, 1041, 1047, 1066, 1102, 1127, 1170, 1186, 1194, 1222, 1270, 1278, 1312, 1325, 1332, 1350, 1357, 1374, 1385, 1415, 1444, 1450, 1490, 1491, 1501, 1514, 1531, 1635, 1650, 1666, 1698, 1713, 3020, 3032, 3092, 3131, 3143, 3146, 3157, 3177, 3181, 3183, 3190, 3203, 3210, 3214, 3236, 3253, 3571
Zero-point energy: 7.554 eV
Entropy at 298.15 K (vibrations below 60 cm^-1 counted as 60): 532.7 J/(mol K)
Rotational constants (GHz): 0.743, 0.280, 0.221

33
C14H17NO
H -3.28 -1.13 3.20
C -0.04 -2.07 3.48
H 1.37 -2.17 1.86
C -0.55 -1.45 1.21
C -1.34 -1.79 3.86
H -2.56 -0.82 0.84
N 1.17 -0.17 -1.59
H 0.04 1.53 -3.32
C 1.10 -1.07 -0.48
C -0.73 4.04 -3.10
H -1.65 -1.92 4.89
C 0.36 -1.91 2.15
H 0.86 -0.58 -2.45
H -0.86 3.62 -4.09
O -0.26 -1.26 -0.11
H -0.39 4.92 -0.70
H 0.89 1.49 -0.37
C 0.19 1.93 -2.32
C -1.87 -1.18 1.59
H 0.13 -3.63 -0.55
C -2.26 -1.35 2.91
H 1.62 -0.59 0.36
H 2.82 -2.27 -1.14
C 1.78 -2.36 -0.84
C -0.20 3.31 -2.10
C -0.03 3.89 -0.73
C 0.73 1.14 -1.38
H 1.69 -4.44 -1.12
C 1.17 -3.54 -0.84
H -1.03 5.06 -2.94
H 0.68 -2.43 4.21
H -0.58 3.32 0.02
H 1.02 3.89 -0.43